# Computed isomers (isolated molecules, 298.15 K)

## C6H5NO4 (±0.5 kcal/mol)

isomer: enthalpy above the lowest of these (kcal/mol)
CC(=O)c1nc(C(=O)O)co1: 0.0
CC(=O)Oc1coc(C=O)n1: 15.8
C#CCC(=O)/C=C(\O)[N+](=O)[O-]: 113.8

## C14H19F3S2 (±0.3 kcal/mol)

C#C[C@@H]1CC[C@@H](C(F)(F)F)[C@@H]2C[C@H](S)CCC[C@@]12S: 0.0
C#C[C@@H]1CC[C@@H](C(F)(F)F)[C@@H]2C[C@H](S)CCC[C@]12S: 3.3
C#C[C@@H]1CC[C@@H](C(F)(F)F)[C@H]2C[C@@H](S)CCC[C@@]12S: 0.5
C#C[C@@H]1CC[C@@H](C(F)(F)F)[C@H]2C[C@@H](S)CCC[C@]12S: 5.0

## C8H8O (±0.19 kcal/mol)

O[C@@H]1C=CC2=CC=C[C@@H]21: 0.6
O[C@@H]1C=CC2=CC=C[C@H]21: 0.0

## C12H22F3N3O (±0.3 kcal/mol)

C[C@@H]1CC[C@@H]2[C@@H](N1)[C@@H](C)C[C@H](OC(F)(F)F)N[C@@H]2N: 3.0
C[C@@H]1CC[C@@H]2[C@@H](N1)[C@@H](C)C[C@@H](OC(F)(F)F)N[C@H]2N: 2.9
C[C@@H]1CC[C@@H]2[C@@H](N1)[C@H](C)C[C@@H](OC(F)(F)F)N[C@@H]2N: 0.9
C[C@@H]1CC[C@@H]2[C@@H](N1)[C@@H](C)C[C@@H](OC(F)(F)F)N[C@@H]2N: 0.0

## C8H14N2O (±0.2 kcal/mol)

CC(=O)N/C=C\C=C\N(C)C: 0.0
CC(=O)N/C=C\C=C/N(C)C: 0.1
CC(=O)N/C=C/C=C/N(C)C: 0.1
CC(=O)N/C=C/C=C\N(C)C: 4.6

## C9H12N2O2 (±0.2 kcal/mol)

CO/N=C\c1ccc(OC)c(N)c1: 2.0
CO/N=C/c1ccc(OC)c(N)c1: 0.0

## C7H13NOS (±0.2 kcal/mol)

C1C[C@@H]2OCSC[C@H]2CN1: 0.0
C1C[C@@H]2OCSC[C@@H]2CN1: 6.9

## C14H25N2OP (±0.3 kcal/mol)

C[P@@](CCC[C@H]1CN[C@@H]2C[C@H]12)[C@H]1NCC[C@H]1C=O: 2.0
C[P@@](CCC[C@H]1CN[C@H]2C[C@@H]12)[C@H]1NCC[C@@H]1C=O: 0.0